# Electron affinities of radicals, computed (gas phase, 298.15 K, ±1.9 kJ/mol)

{"radical": "N[C](S)C(=O)NCCl", "anion": "N[C-](S)C(=O)NCCl", "electron_affinity_kj_per_mol": 163.5}
{"radical": "NC([S])C(=O)NCCl", "anion": "NC([S-])C(=O)NCCl", "electron_affinity_kj_per_mol": 287.0}
{"radical": "NC(S)C(=O)[N]CCl", "anion": "NC(S)C(=O)[N-]CCl", "electron_affinity_kj_per_mol": 350.7}